## Geometry and vibrations (computed, gas phase, Å, at the energy minimum)

### C=C(C)/C=C/c1cccc(C(C)=O)c1, C13H14O

28
C=C(C)/C=C/c1cccc(C(C)=O)c1
C 3.37 -3.09 -1.75
C 2.88 -2.30 -0.78
C 3.60 -2.13 0.53
C 1.63 -1.58 -0.99
C 1.06 -0.76 -0.09
C -0.19 -0.02 -0.25
C -1.00 -0.13 -1.40
C -2.18 0.60 -1.50
C -2.58 1.44 -0.46
C -1.79 1.55 0.68
C -2.17 2.44 1.82
C -3.45 3.23 1.73
O -1.46 2.52 2.81
C -0.61 0.82 0.77
H 2.84 -3.21 -2.69
H 4.29 -3.64 -1.62
H 3.87 -1.09 0.70
H 4.51 -2.73 0.54
H 2.98 -2.45 1.36
H 1.16 -1.75 -1.95
H 1.56 -0.61 0.87
H -0.71 -0.78 -2.21
H -2.79 0.50 -2.38
H -3.50 2.00 -0.56
H -4.30 2.56 1.61
H -3.43 3.89 0.87
H -3.57 3.81 2.64
H -0.01 0.93 1.67

Harmonic vibrations (cm^-1): 16, 43, 79, 84, 149, 160, 174, 186, 219, 239, 273, 295, 384, 417, 455, 462, 471, 517, 534, 594, 630, 635, 696, 716, 738, 803, 864, 871, 898, 908, 928, 944, 985, 989, 999, 1003, 1015, 1045, 1047, 1068, 1100, 1122, 1192, 1218, 1279, 1311, 1320, 1344, 1350, 1355, 1393, 1415, 1446, 1466, 1478, 1488, 1491, 1506, 1524, 1629, 1643, 1661, 1686, 1746, 3036, 3047, 3098, 3118, 3134, 3145, 3155, 3166, 3167, 3186, 3193, 3200, 3211, 3237
Zero-point energy: 145.5 kcal/mol
Entropy at 298.15 K (vibrations below 60 cm^-1 counted as 60): 489.4 J/(mol K)
Rotational constants (GHz): 1.676, 0.285, 0.245

### C=C(C)/C=C\c1cccc(C(C)=O)c1, C13H14O

28
C=C(C)/C=C\c1cccc(C(C)=O)c1
C 0.25 2.25 -1.00
C 0.79 2.31 0.22
C 0.26 3.23 1.28
C 1.99 1.53 0.58
C 2.22 0.22 0.39
C 1.31 -0.79 -0.17
C 1.82 -1.80 -0.99
C 0.98 -2.77 -1.52
C -0.37 -2.76 -1.23
C -0.90 -1.78 -0.39
C -2.36 -1.81 -0.08
C -2.91 -0.76 0.86
O -3.08 -2.65 -0.57
C -0.05 -0.81 0.14
H -0.62 2.85 -1.26
H 0.65 1.60 -1.76
H -0.06 2.66 2.16
H -0.58 3.82 0.92
H 1.04 3.91 1.62
H 2.77 2.10 1.07
H 3.21 -0.15 0.66
H 2.87 -1.81 -1.22
H 1.39 -3.54 -2.17
H -1.05 -3.51 -1.63
H -2.73 0.24 0.47
H -3.98 -0.93 0.98
H -2.42 -0.83 1.84
H -0.45 -0.05 0.80

Harmonic vibrations (cm^-1): 28, 37, 50, 72, 137, 162, 181, 186, 195, 252, 283, 364, 382, 412, 423, 457, 461, 522, 562, 603, 623, 677, 704, 714, 733, 784, 823, 849, 916, 923, 936, 952, 968, 986, 993, 1007, 1016, 1030, 1047, 1071, 1104, 1108, 1180, 1197, 1250, 1277, 1292, 1326, 1345, 1395, 1412, 1441, 1453, 1462, 1478, 1487, 1487, 1501, 1519, 1624, 1650, 1683, 1687, 1745, 3028, 3044, 3088, 3115, 3128, 3131, 3144, 3156, 3164, 3176, 3196, 3210, 3214, 3237
Zero-point energy: 145.3 kcal/mol
Entropy at 298.15 K (vibrations below 60 cm^-1 counted as 60): 490.7 J/(mol K)
Rotational constants (GHz): 0.962, 0.496, 0.359

### C=C(C)/C=C/c1cccc(C(F)F)c1, C12H12F2

26
C=C(C)/C=C/c1cccc(C(F)F)c1
C -0.43 2.19 -3.47
C -1.06 1.32 -2.66
C -2.45 0.85 -2.95
C -0.38 0.83 -1.47
C -0.90 -0.05 -0.60
C -0.25 -0.58 0.60
C -0.86 -1.63 1.30
C -0.26 -2.18 2.42
C 0.95 -1.70 2.88
C 1.57 -0.65 2.20
C 2.85 -0.08 2.73
F 3.64 -1.06 3.23
F 3.55 0.54 1.75
C 0.98 -0.09 1.07
H 0.58 2.53 -3.25
H -0.90 2.58 -4.36
H -2.47 -0.24 -3.07
H -3.13 1.10 -2.14
H -2.82 1.30 -3.87
H 0.63 1.21 -1.31
H -1.90 -0.44 -0.78
H -1.81 -2.01 0.94
H -0.75 -2.99 2.94
H 1.43 -2.13 3.75
H 2.70 0.65 3.53
H 1.47 0.72 0.57

Harmonic vibrations (cm^-1): 18, 24, 74, 78, 155, 161, 172, 218, 236, 271, 329, 342, 428, 440, 469, 478, 518, 551, 555, 627, 681, 706, 717, 785, 838, 863, 873, 910, 920, 932, 982, 988, 998, 1002, 1016, 1045, 1068, 1099, 1113, 1132, 1189, 1200, 1262, 1295, 1316, 1344, 1351, 1356, 1392, 1408, 1416, 1450, 1482, 1491, 1506, 1522, 1631, 1657, 1659, 1686, 3035, 3085, 3097, 3134, 3147, 3155, 3163, 3177, 3196, 3209, 3211, 3239
Zero-point energy: 130.5 kcal/mol
Entropy at 298.15 K (vibrations below 60 cm^-1 counted as 60): 481.0 J/(mol K)
Rotational constants (GHz): 1.268, 0.312, 0.253

### C=C(C)/C=C/c1cccc(CC)c1, C13H16

29
C=C(C)/C=C/c1cccc(CC)c1
C -0.18 4.18 1.44
C -0.61 2.97 1.82
C -1.47 2.79 3.04
C -0.25 1.80 1.04
C -0.63 0.54 1.33
C -0.29 -0.67 0.57
C -0.88 -1.88 0.94
C -0.60 -3.05 0.25
C 0.27 -3.03 -0.83
C 0.88 -1.83 -1.22
C 1.80 -1.79 -2.42
C 1.03 -1.55 -3.71
C 0.59 -0.67 -0.52
H 0.43 4.31 0.57
H -0.44 5.07 2.00
H -1.66 3.75 3.52
H -2.43 2.34 2.78
H -0.99 2.13 3.77
H 0.37 1.99 0.17
H -1.26 0.37 2.19
H -1.56 -1.90 1.78
H -1.06 -3.98 0.55
H 0.50 -3.94 -1.37
H 2.54 -1.00 -2.28
H 2.34 -2.73 -2.48
H 0.50 -0.60 -3.68
H 0.29 -2.34 -3.87
H 1.70 -1.54 -4.57
H 1.08 0.25 -0.82

Harmonic vibrations (cm^-1): 16, 27, 77, 92, 134, 159, 201, 218, 234, 272, 310, 314, 378, 440, 460, 494, 506, 534, 620, 628, 702, 717, 756, 791, 803, 862, 872, 901, 904, 922, 935, 986, 992, 999, 1006, 1016, 1044, 1068, 1077, 1093, 1120, 1184, 1188, 1255, 1273, 1299, 1324, 1346, 1349, 1357, 1362, 1412, 1415, 1448, 1479, 1490, 1495, 1503, 1506, 1514, 1522, 1627, 1652, 1658, 1685, 3037, 3037, 3043, 3083, 3099, 3117, 3118, 3133, 3146, 3153, 3161, 3170, 3172, 3176, 3198, 3237
Zero-point energy: 157.4 kcal/mol
Entropy at 298.15 K (vibrations below 60 cm^-1 counted as 60): 477.9 J/(mol K)
Rotational constants (GHz): 1.487, 0.364, 0.301